Torsional energies, calculated (isolated molecules, the rest relaxed at each angle, atoms numbered as in the SMILES, hydrogens last, machine-learned potential, ±0.4 kJ/mol):

**Clc1ccc(-c2cnco2)cc1**

| C4-C5-C6-C7 angle (degrees) | torsional energy (kJ/mol) |
| --- | --- |
| 0 | 0 |
| 30 | 2 |
| 60 | 10 |
| 90 | 16 |
| 120 | 9 |
| 150 | 2 |
| 180 | 0 |
| 210 | 2 |
| 240 | 9 |
| 270 | 16 |
| 300 | 10 |
| 330 | 2 |

**C[S@@](=O)/C=C/CCl**

| C1-S2-C4-C5 angle (degrees) | torsional energy (kJ/mol) |
| --- | --- |
| 0 | 18 |
| 30 | 16 |
| 60 | 15 |
| 90 | 9 |
| 120 | 5 |
| 150 | 9 |
| 180 | 16 |
| 210 | 8 |
| 240 | 0 |
| 270 | 7 |
| 300 | 21 |
| 330 | 24 |

**O=c1cc(C(F)F)oc2ccccc12**

| C3-C4-C5-F6 angle (degrees) | torsional energy (kJ/mol) |
| --- | --- |
| 0 | 0 |
| 30 | 2 |
| 60 | 6 |
| 90 | 2 |
| 120 | 0 |
| 150 | 5 |
| 180 | 11 |
| 210 | 5 |
| 240 | 0 |
| 270 | 2 |
| 300 | 6 |
| 330 | 2 |